**Conformers, computed (isolated molecules, atoms numbered as in the SMILES, hydrogens last, from a machine-learned potential, ±0.4 kJ/mol)**

CN(C)C(C)(C)Cc1ccccc1:

conformer: shape | energy above the lowest (kJ/mol)
1: C1-N2-C4-C5 49°; N2-C4-C7-C8 -66°; C4-C7-C8-C9 76° | 0.0
2: C1-N2-C4-C5 -174°; N2-C4-C7-C8 180°; C4-C7-C8-C9 -90° | 0.3
3: C1-N2-C4-C5 47°; N2-C4-C7-C8 -175°; C4-C7-C8-C9 -86° | 1.8
4: C1-N2-C4-C5 -161°; N2-C4-C7-C8 -65°; C4-C7-C8-C9 -79° | 7.3

CN(C)CC(C)(C)C:

1: C1-N2-C4-C5 -129°; N2-C4-C5-C6 62° | 0.0
2: C1-N2-C4-C5 76°; N2-C4-C5-C6 70° | 16.3

CN(C)CC(C)(C)C(=O)O:

1: C1-N2-C4-C5 140°; N2-C4-C5-C6 60°; C4-C5-C8-O9 -137°; C5-C8-O10-H25 -8°; hydrogen bond O10-H···N2 1.75 Å | 0.0
2: C1-N2-C4-C5 -70°; N2-C4-C5-C6 -167°; C4-C5-C8-O9 -133°; C5-C8-O10-H25 177° | 7.5
3: C1-N2-C4-C5 170°; N2-C4-C5-C6 -45°; C4-C5-C8-O9 45°; C5-C8-O10-H25 -176° | 8.4
4: C1-N2-C4-C5 -122°; N2-C4-C5-C6 -59°; C4-C5-C8-O9 -3°; C5-C8-O10-H25 179° | 11.7

CN(C)CC(C)(C)C(N)=O:

1: C1-N2-C4-C5 -140°; N2-C4-C5-C6 -174°; C4-C5-C8-N9 -51°; C5-C8-N9-H25 10°; hydrogen bond N9-H···N2 2.03 Å | 0.0
2: C1-N2-C4-C5 -62°; N2-C4-C5-C6 -158°; C4-C5-C8-N9 -7°; C5-C8-N9-H25 24°; hydrogen bond N9-H···N2 1.95 Å | 5.6
3: C1-N2-C4-C5 -71°; N2-C4-C5-C6 -166°; C4-C5-C8-N9 -137°; C5-C8-N9-H25 -178° | 6.8
4: C1-N2-C4-C5 -125°; N2-C4-C5-C6 -58°; C4-C5-C8-N9 122°; C5-C8-N9-H25 177° | 12.7
5: C1-N2-C4-C5 -113°; N2-C4-C5-C6 -61°; C4-C5-C8-N9 -178°; C5-C8-N9-H25 -175° | 15.6

COC(=O)C(C)(C)C:

1: C1-O2-C3-O4 0°; O2-C3-C5-C6 -60° | 0.0
2: C1-O2-C3-O4 0°; O2-C3-C5-C6 131° | 2.2

COC(=O)C(C)(C)CC#N:

1: C1-O2-C3-O4 0°; O2-C3-C5-C6 -61°; C3-C5-C8-C9 -180° | 0.0
2: C1-O2-C3-O4 2°; O2-C3-C5-C6 -81°; C3-C5-C8-C9 59° | 3.3
3: C1-O2-C3-O4 -1°; O2-C3-C5-C6 167°; C3-C5-C8-C9 -180° | 3.6